Reaction energies, calculated (isolated molecules, 298.15 K, ±0.8 kcal/mol)

reaction: type, ΔH (kcal/mol), Gibbs energy of reaction (kcal/mol)
- C=C(C)c1nccc(CC)n1 + O[N+](=O)[O-] ⇌ C=C(C)c1nc(CC)cc([N+](=O)[O-])n1 + O: nitration of the aromatic ring with nitric acid, -28.1, -26.7
- C=C(C)c1nccc(CC)n1 + ClCl ⇌ C=C(CCl)c1nccc(CC)n1 + Cl: chlorination of a saturated carbon, -27.2, -26.6
- C=C(C)c1nccc(CC)n1 + Br ⇌ CCc1ccnc(C(C)(C)Br)n1: addition of hydrogen bromide to the C=C bond, -15.7, -4.4
- C=C(C)c1nccc(CC)n1 + C ⇌ C=Cc1nccc(CC)n1 + CC: exchange of groups with methane, 5.6, 4.6
- C=C(C)c1nccc(CC)n1 + BrBr ⇌ CCc1ccnc(C(C)(Br)CBr)n1: addition of bromine to the C=C bond, -26.9, -14.9
- C=C(C)c1nccc(CC)n1 + [H][H] ⇌ CCc1ccnc(C(C)C)n1: hydrogenation of the C=C bond, -27.2, -18.6
- C=C(C)c1nccc(CC)n1 + C=CC=C ⇌ CCc1ccnc(C2(C)CC=CCC2)n1: Diels-Alder reaction with 1,3-butadiene, -37.5, -22.1
- C=C(C)c1nccc(CC)n1 + Cl ⇌ CCc1ccnc(C(C)(C)Cl)n1: addition of hydrogen chloride to the C=C bond, -13.4, -2.3
- C=C(C)c1nccc(OC(F)(F)F)n1 + Cl ⇌ CC(C)(Cl)c1nccc(OC(F)(F)F)n1: addition of hydrogen chloride to the C=C bond, -12.6, -1.4
- C=C(C)c1nccc(OC(F)(F)F)n1 + ClCl ⇌ C=C(CCl)c1nccc(OC(F)(F)F)n1 + Cl: chlorination of a saturated carbon, -26.7, -25.9
- C=C(C)c1nccc(OC(F)(F)F)n1 + O[N+](=O)[O-] ⇌ C=C(C)c1nc(OC(F)(F)F)cc([N+](=O)[O-])n1 + O: nitration of the aromatic ring with nitric acid, -25.9, -24.4
- C=C(C)c1nccc(OC(F)(F)F)n1 + BrBr ⇌ CC(Br)(CBr)c1nccc(OC(F)(F)F)n1: addition of bromine to the C=C bond, -25.7, -13.4
- C=C(C)c1nccc(OC(F)(F)F)n1 + ClCl ⇌ C=C(C)c1ncc(Cl)c(OC(F)(F)F)n1 + Cl: chlorination of the aromatic ring, -25.3, -24.8
- C=C(C)c1nccc(OC(F)(F)F)n1 + ClCl ⇌ C=C(C)c1nc(Cl)cc(OC(F)(F)F)n1 + Cl: chlorination of the aromatic ring, -30.1, -29.5
- C=C(C)c1nccc(OC(F)(F)F)n1 + C=CC=C ⇌ CC1(c2nccc(OC(F)(F)F)n2)CC=CCC1: Diels-Alder reaction with 1,3-butadiene, -37.5, -21.9
- C=C(C)c1nccc(OC(F)(F)F)n1 + Br ⇌ CC(C)(Br)c1nccc(OC(F)(F)F)n1: addition of hydrogen bromide to the C=C bond, -14.9, -3.5